Isomers of C10H13N, calculated (gas phase, 298.15 K, ±0.2 kcal/mol)

isomer: relative enthalpy (kcal/mol)
c1[nH]cc2c1CC[C@@H]1CC[C@H]21: 0.0
c1[nH]cc2c1CC[C@@H]1CC[C@@H]21: 9.9